Computed torsional profiles (isolated molecules, the rest relaxed at each angle, atoms numbered as in the SMILES, hydrogens last, ±0.4 kJ/mol)

CC[C@@H]1CCCO1

| C1-C2-C3-C4 angle (degrees) | energy (kJ/mol) |
| --- | --- |
| 0 | 19.2 |
| 15 | 15.3 |
| 30 | 9.2 |
| 45 | 4.5 |
| 60 | 2.9 |
| 75 | 5.0 |
| 90 | 10.9 |
| 105 | 17.6 |
| 120 | 20.4 |
| 135 | 15.0 |
| 150 | 7.7 |
| 165 | 2.5 |
| 180 | 0.0 |
| 195 | 2.6 |
| 210 | 8.3 |
| 225 | 11.6 |
| 240 | 13.2 |
| 255 | 10.4 |
| 270 | 5.7 |
| 285 | 1.6 |
| 300 | 1.0 |
| 315 | 5.2 |
| 330 | 11.4 |
| 345 | 17.9 |

O[C@@H](Cl)C1CC1

| O1-C2-C4-C5 angle (degrees) | energy (kJ/mol) |
| --- | --- |
| 0 | 9.5 |
| 15 | 13.7 |
| 30 | 14.6 |
| 45 | 11.1 |
| 60 | 5.9 |
| 75 | 2.4 |
| 90 | 2.5 |
| 105 | 6.8 |
| 120 | 13.7 |
| 135 | 18.8 |
| 150 | 17.7 |
| 165 | 11.5 |
| 180 | 4.8 |
| 195 | 0.5 |
| 210 | 0.0 |
| 225 | 3.5 |
| 240 | 10.9 |
| 255 | 19.7 |
| 270 | 22.0 |
| 285 | 16.3 |
| 300 | 8.9 |
| 315 | 3.8 |
| 330 | 2.6 |
| 345 | 4.9 |

CS(=O)(=O)c1cncs1

| C1-S2-C5-C6 angle (degrees) | energy (kJ/mol) |
| --- | --- |
| 0 | 13.3 |
| 15 | 12.9 |
| 30 | 11.4 |
| 45 | 8.6 |
| 60 | 5.0 |
| 75 | 1.8 |
| 90 | 0.0 |
| 105 | 0.1 |
| 120 | 2.0 |
| 135 | 5.6 |
| 150 | 10.3 |
| 165 | 15.3 |
| 180 | 18.1 |
| 195 | 15.3 |
| 210 | 10.3 |
| 225 | 5.6 |
| 240 | 2.0 |
| 255 | 0.1 |
| 270 | 0.0 |
| 285 | 1.8 |
| 300 | 5.0 |
| 315 | 8.6 |
| 330 | 11.4 |
| 345 | 12.9 |